**Isomers, computed (isolated molecules, 298.15 K)**

**C12H14O3 (±0.2 kcal/mol)**

isomer: enthalpy above the lowest of these (kcal/mol)
O=CC[C@H](COc1ccccc1)[C@H]1CO1: 0.0
O=CC[C@H](COc1ccccc1)[C@@H]1CO1: 0.4

**C3H8OSSi (±0.16 kcal/mol)**

CS[C@H]1O[C@@H]1[SiH3]: 0.0
CS[C@H]1O[C@H]1[SiH3]: 1.0

**C6H5ClN2O (±0.5 kcal/mol)**

NC(=O)c1cccc(Cl)n1: 0.0
O=Cc1nccc(CCl)n1: 28.7

**C9H14O2 (±0.2 kcal/mol)**

CC(C)(C)/C=C/C(C=O)C=O: 0.0
CC(C)(C)/C=C\C(C=O)C=O: 4.2

**C7H7F3O (±0.5 kcal/mol)**

O=C1C=CC[C@H](C(F)(F)F)C1: 0.0
FC(F)C[C@H](F)c1ccco1: 20.4
FC(F)[C@H](F)Cc1ccco1: 21.8
C#C[C@H]1CO[C@H](C(F)(F)F)C1: 44.1
C#C[C@H]1C[C@H](C(F)(F)F)CO1: 44.6

**C5H9ClO2 (±0.4 kcal/mol)**

CC(C)OC(=O)CCl: 0.0
O=C(CCO)CCCl: 10.3